Electron affinities of radicals, calculated (isolated molecules, 298.15 K, ±2 kJ/mol)

radical,anion,electron affinity (kJ/mol)
NC1CC[N]c2ccccc2O1,NC1CC[N-]c2ccccc2O1,155
CN(C)C1C[C](Cc2ccccc2)C(=O)O1,CN(C)C1C[C-](Cc2ccccc2)C(=O)O1,177
CC#C[C]1CCC(c2ccc(C#N)cc2)C1=O,CC#C[C-]1CCC(c2ccc(C#N)cc2)C1=O,222
[CH2]C(=O)c1cc2cccc(C=O)c2[nH]1,[CH2-]C(=O)c1cc2cccc(C=O)c2[nH]1,231
CSCN=CC[S],CSCN=CC[S-],236
CC#CC1CC[C](c2ccc(C#N)cc2)C1=O,CC#CC1CC[C-](c2ccc(C#N)cc2)C1=O,259
COc1ccc(C(=O)[CH]C(=O)O)cc1,COc1ccc(C(=O)[CH-]C(=O)O)cc1,317
CC(=O)C1=Cc2cccc(C=O)c2[N]1,CC(=O)c1cc2cccc(C=O)c2[n-]1,318
COc1ccc(C(=O)CC([O])=O)cc1,COc1ccc(C(=O)CC(=O)[O-])cc1,370